Relaxed molecules: calculated positions (Å); atoms in the order of the SMILES, hydrogens last

atom x y z
C1 -2.717 1.387 0.997
C2 -1.497 0.622 1.410
O3 -0.682 1.038 2.197
C4 -1.332 -0.774 0.790
C5 0.090 -1.295 0.821
C6 0.944 -0.572 -0.187
C7 1.736 0.515 0.182
C8 2.497 1.196 -0.760
C9 2.464 0.787 -2.085
Cl10 3.409 1.632 -3.265
C11 1.687 -0.294 -2.480
C12 0.933 -0.964 -1.526
N13 -2.339 -1.623 1.528
O14 -1.849 -2.534 2.141
H15 -2.837 2.268 1.619
H16 -3.595 0.745 1.066
H17 -2.610 1.685 -0.048
H18 -1.735 -0.736 -0.227
H19 0.070 -2.362 0.602
H20 0.491 -1.174 1.825
H21 1.749 0.835 1.215
H22 3.112 2.037 -0.472
H23 1.679 -0.603 -3.514
H24 0.334 -1.815 -1.830

Bonds of each atom but hydrogen, with their lengths:
C1: C2 1.498, H15 1.085, H16 1.090, H17 1.092
C2: C1 1.498, O3 1.207, C4 1.536
O3: C2 1.207
C4: C2 1.536, C5 1.515, N13 1.510, H18 1.095
C5: C4 1.515, C6 1.506, H19 1.089, H20 1.088
C6: C5 1.506, C7 1.395, C12 1.395
C7: C6 1.395, C8 1.389, H21 1.082
C8: C7 1.389, C9 1.387, H22 1.081
C9: C8 1.387, Cl10 1.732, C11 1.389
Cl10: C9 1.732
C11: C9 1.389, C12 1.388, H23 1.079
C12: C6 1.395, C11 1.388, H24 1.084
N13: C4 1.510, O14 1.202
O14: N13 1.202

Double bonds: C2=O3, N13=O14
Aromatic bonds: C6:C7, C6:C12, C7:C8, C8:C9, C9:C11, C11:C12

C4 [C@@H]: H18, C5, N13 clockwise seen from C2

SMILES: CC(=O)[C@@H](Cc1ccc(Cl)cc1)N=O

atom x y z
N1 -0.511 3.856 -0.316
C2 -0.456 2.698 -0.239
C3 -0.391 1.328 -0.153
C4 -0.341 0.124 -0.079
C5 -0.245 -1.322 0.002
S6 1.151 -1.883 1.026
H7 -1.136 -1.728 0.479
H8 -0.175 -1.751 -0.995
H9 2.104 -1.323 0.275

Bonds of each atom but hydrogen, with their lengths:
N1: C2 1.162
C2: N1 1.162, C3 1.374
C3: C2 1.374, C4 1.207
C4: C3 1.207, C5 1.451
C5: C4 1.451, S6 1.820, H7 1.089, H8 1.088
S6: C5 1.820, H9 1.336

Triple bonds: N1#C2, C3#C4

SMILES: N#CC#CCS